# Computed conformers (isolated molecules, atoms numbered as in the SMILES, hydrogens last, from a machine-learned potential, ±0.004 eV)

## C=C[C@]1([N+](=O)[O-])O[C@@H](C(C)=O)S[C@H]1O

conformer: shape | relative energy (eV)
1: C1-C2-C3-N4 135°; C2-C3-N4-O5 40°; O7-C8-C9-C10 -72°; S12-C13-O14-H23 37°; hydrogen bond O14-H···O11 1.90 Å | 0.000
2: C1-C2-C3-N4 123°; C2-C3-N4-O5 -113°; O7-C8-C9-C10 -31°; S12-C13-O14-H23 76°; hydrogen bond O14-H···O6 1.94 Å | 0.058
3: C1-C2-C3-N4 -104°; C2-C3-N4-O5 -90°; O7-C8-C9-C10 29°; S12-C13-O14-H23 79°; hydrogen bond O14-H···O6 1.84 Å | 0.125
4: C1-C2-C3-N4 -4°; C2-C3-N4-O5 -96°; O7-C8-C9-C10 29°; S12-C13-O14-H23 -169°; hydrogen bond O14-H···O6 2.22 Å | 0.162
5: C1-C2-C3-N4 -124°; C2-C3-N4-O5 52°; O7-C8-C9-C10 -142°; S12-C13-O14-H23 58°; hydrogen bond O14-H···O11 1.87 Å | 0.163

## C=C[C@]1([N+](=O)[O-])O[C@@H](C(C)=O)S[C@@H]1O

1: C1-C2-C3-N4 123°; C2-C3-N4-O5 -117°; O7-C8-C9-C10 -26°; S12-C13-O14-H23 50° | 0.000
2: C1-C2-C3-N4 -93°; C2-C3-N4-O5 -108°; O7-C8-C9-C10 -28°; S12-C13-O14-H23 41° | 0.076
3: C1-C2-C3-N4 -66°; C2-C3-N4-O5 69°; O7-C8-C9-C10 -29°; S12-C13-O14-H23 -176° | 0.087
4: C1-C2-C3-N4 122°; C2-C3-N4-O5 61°; O7-C8-C9-C10 169°; S12-C13-O14-H23 58° | 0.171
5: C1-C2-C3-N4 99°; C2-C3-N4-O5 -103°; O7-C8-C9-C10 30°; S12-C13-O14-H23 172° | 0.191

## C=C[C@]1([Si](C)(C)C)C[C@H]2[C@H]3CCOCC[C@@H]3[C@]2(Cl)C1

1: C1-C2-C3-Si4 -95°; C2-C3-Si4-C5 -56° | 0.000
2: C1-C2-C3-Si4 -96°; C2-C3-Si4-C5 64° | 0.005
3: C1-C2-C3-Si4 96°; C2-C3-Si4-C5 -69° | 0.013
4: C1-C2-C3-Si4 95°; C2-C3-Si4-C5 52° | 0.018

## C=C[C@]1([Si](C)(C)C)C[C@H]2[C@H]3CCOCC[C@@H]3[C@@]2(Cl)C1

1: C1-C2-C3-Si4 -110°; C2-C3-Si4-C5 -52° | 0.000
2: C1-C2-C3-Si4 100°; C2-C3-Si4-C5 53° | 0.005
3: C1-C2-C3-Si4 -113°; C2-C3-Si4-C5 -173° | 0.013
4: C1-C2-C3-Si4 102°; C2-C3-Si4-C5 -68° | 0.017

## C=C[C@]1([Si](C)(C)C)CCCc2c(Cc3nnns3)nnnc21

1: C1-C2-C3-Si4 103°; C2-C3-Si4-C5 31°; C11-C12-C13-C14 86°; C12-C13-C14-N15 -111° | 0.000
2: C1-C2-C3-Si4 102°; C2-C3-Si4-C5 37°; C11-C12-C13-C14 81°; C12-C13-C14-N15 -107° | 0.000
3: C1-C2-C3-Si4 -113°; C2-C3-Si4-C5 41°; C11-C12-C13-C14 -90°; C12-C13-C14-N15 108° | 0.024
4: C1-C2-C3-Si4 -112°; C2-C3-Si4-C5 166°; C11-C12-C13-C14 83°; C12-C13-C14-N15 -108° | 0.032

## C=C[C@]12[C@H](CC[C@](F)(Cl)[C@]1(NC)C(N)=O)C[C@@H]2C

1: C1-C2-C3-C4 -113°; C7-C10-N11-C12 170°; C7-C10-C13-N14 106°; C10-C13-N14-H31 -168° | 0.000
2: C1-C2-C3-C4 12°; C7-C10-N11-C12 -69°; C7-C10-C13-N14 -10°; C10-C13-N14-H31 -178° | 0.017
3: C1-C2-C3-C4 -135°; C7-C10-N11-C12 -68°; C7-C10-C13-N14 -12°; C10-C13-N14-H31 -175° | 0.030